## Conformers of CC(C)c1cncc(O[C@@]23CCCC[C@@H]2O3)n1, computed (isolated molecules, atoms numbered as in the SMILES, hydrogens last, ±0.1 kcal/mol)

conformer: shape | ΔE (kcal/mol)
1: C1-C2-C4-C5 -115°; C7-C8-O9-C10 -179°; C8-O9-C10-C11 -83° | 0.00
2: C1-C2-C4-C5 -118°; C7-C8-O9-C10 178°; C8-O9-C10-C11 75° | 1.32
3: C1-C2-C4-C5 -12°; C7-C8-O9-C10 177°; C8-O9-C10-C11 75° | 2.42